# Computed tautomeric equilibria (gas phase, 298.15 K, ±2 kJ/mol)

tautomer A: tautomer B; ΔH (A to B) (kJ/mol); ΔG (A to B) (kJ/mol)
CC(C)(C)C1CC(O)CC=C1O: CC(C)(C)C1CC(O)CCC1=O; -46; -48
CC(C)(C)C1=C(O)CCC(O)C1: CC(C)(C)C1CC(O)CCC1=O; -51; -50